Calculated electron affinities of radicals (gas phase, 298.15 K, ±2 kJ/mol)

radical: anion | electron affinity (kJ/mol)
- CP(C)C1[N]CCN1: CP(C)C1[N-]CCN1 | 103.6
- [C]#CC1CCN(C)CC1: [C-]#CC1CCN(C)CC1 | 287.2